Relaxed molecules, calculated positions (Å). Atoms in the order of the SMILES, hydrogens last

{"atoms": ["N", "C", "O", "C", "C", "O", "N", "O", "H", "H", "H", "H", "H", "H"],
 "positions": [[0.645, 1.548, -0.707], [0.085, 0.385, -1.091], [-0.214, 0.147, -2.262], [-0.131, -0.618, -0.01], [0.465, -0.416, 1.353], [0.036, 0.797, 1.972], [-0.804, -1.711, -0.159], [-1.324, -1.995, -1.375], [0.652, 1.795, 0.27], [0.741, 2.263, -1.406], [0.221, -1.288, 1.959], [1.549, -0.332, 1.284], [-0.899, 0.713, 2.169], [-1.024, -1.287, -1.995]]}

Bonds of each atom but hydrogen, with their lengths:
N1: C2 1.347, H9 1.008, H10 1.005
C2: N1 1.347, O3 1.232, C4 1.490
O3: C2 1.232
C4: C2 1.490, C5 1.501, N7 1.292
C5: C4 1.501, O6 1.428, H11 1.090, H12 1.089
O6: C5 1.428, H13 0.959
N7: C4 1.292, O8 1.353
O8: N7 1.353, H14 0.988

Double bonds: C2=O3, C4=N7

SMILES: NC(=O)/C(CO)=N\O

---

{"atoms": ["C", "S", "O", "O", "C", "C", "C", "O", "C", "F", "F", "H", "H", "H", "H", "H", "H", "H", "H"],
 "positions": [[1.151, 2.039, 0.939], [1.506, 0.366, 1.363], [2.021, 0.331, 2.697], [2.29, -0.21, 0.296], [-0.071, -0.419, 1.425], [-0.765, -0.946, 0.416], [-0.469, -0.978, -1.061], [0.362, 0.033, -1.557], [-1.767, -0.845, -1.836], [-2.575, -1.9, -1.556], [-2.428, 0.275, -1.462], [2.11, 2.552, 0.92], [0.673, 2.056, -0.037], [0.509, 2.459, 1.708], [-0.432, -0.491, 2.441], [-1.686, -1.453, 0.686], [-0.077, -1.975, -1.299], [1.242, -0.094, -1.173], [-1.593, -0.803, -2.909]]}

Bonds of each atom but hydrogen, with their lengths:
C1: S2 1.762, H12 1.088, H13 1.087, H14 1.086
S2: C1 1.762, O3 1.430, O4 1.444, C5 1.763
O3: S2 1.430
O4: S2 1.444
C5: S2 1.763, C6 1.333, H15 1.081
C6: C5 1.333, C7 1.507, H16 1.085
C7: C6 1.507, O8 1.400, C9 1.518, H17 1.097
O8: C7 1.400, H18 0.968
C9: C7 1.518, F10 1.358, F11 1.353, H19 1.088
F10: C9 1.358
F11: C9 1.353

Double bonds: S2=O3, S2=O4, C5=C6

SMILES: CS(=O)(=O)/C=C\[C@H](O)C(F)F

---

{"atoms": ["C", "C", "C", "C", "O", "O", "Si", "C", "C", "C", "H", "H", "H", "H", "H", "H", "H", "H", "H", "H", "H", "H", "H", "H", "H", "H"],
 "positions": [[3.06, 0.665, 2.111], [1.994, -0.136, 2.084], [1.286, -0.534, 0.826], [-0.032, 0.229, 0.666], [-0.825, -0.152, 1.792], [0.189, 1.624, 0.676], [-0.951, -0.15, -0.967], [-1.207, -1.995, -1.079], [-2.59, 0.737, -0.884], [0.064, 0.474, -2.402], [3.507, 1.034, 1.196], [3.523, 0.956, 3.043], [1.564, -0.486, 3.014], [1.065, -1.602, 0.836], [1.915, -0.319, -0.039], [-1.608, 0.405, 1.782], [0.816, 1.814, 1.386], [-0.26, -2.525, -1.177], [-1.818, -2.248, -1.947], [-1.714, -2.37, -0.19], [-3.21, 0.369, -0.065], [-3.155, 0.589, -1.807], [-2.443, 1.809, -0.749], [0.265, 1.539, -2.288], [1.021, -0.046, -2.468], [-0.46, 0.323, -3.347]]}

Bonds of each atom but hydrogen, with their lengths:
C1: C2 1.334, H11 1.083, H12 1.081
C2: C1 1.334, C3 1.497, H13 1.083
C3: C2 1.497, C4 1.531, H14 1.091, H15 1.091
C4: C3 1.531, O5 1.429, O6 1.412, Si7 1.912
O5: C4 1.429, H16 0.961
O6: C4 1.412, H17 0.966
Si7: C4 1.912, C8 1.866, C9 1.865, C10 1.865
C8: Si7 1.866, H18 1.090, H19 1.091, H20 1.090
C9: Si7 1.865, H21 1.091, H22 1.092, H23 1.090
C10: Si7 1.865, H24 1.090, H25 1.091, H26 1.091

Double bond: C1=C2

SMILES: C=CCC(O)(O)[Si](C)(C)C